## Deprotonation enthalpies (computed, isolated molecules, 298.15 K, ±0.6 kcal/mol)

### COC(Nc1ccncc1)C(=O)O

ion formed,atom,deprotonation enthalpy (kcal/mol)
COC(Nc1ccncc1)C(=O)[O-],O,325.2
COC([N-]c1ccncc1)C(=O)O,N,334.4
CO[C-](Nc1ccncc1)C(=O)O,C,356.7

### c1nn[nH]c1C1CO1

ion formed,atom,deprotonation enthalpy (kcal/mol)
c1nn[n-]c1C1CO1,N,337.2

### CSc1cccc(C(=O)NCCl)c1

ion formed,atom,deprotonation enthalpy (kcal/mol)
CSc1cccc(C(=O)[N-]CCl)c1,N,340.4

### CS(=O)(=O)c1ccc([N+](=O)[O-])nn1

ion formed,atom,deprotonation enthalpy (kcal/mol)
[CH2-]S(=O)(=O)c1ccc([N+](=O)[O-])nn1,C,347.2

### COC=CCNC(C)=O

ion formed,atom,deprotonation enthalpy (kcal/mol)
COC=CC[N-]C(C)=O,N,358.3
[CH2-]C(=O)NCC=COC,C,374.8

### O=C(O)CCC(=O)CO

ion formed,atom,deprotonation enthalpy (kcal/mol)
O=C([O-])CCC(=O)CO,O,331.2
O=C(O)C[CH-]C(=O)CO,C,336.6
O=C(O)[CH-]CC(=O)CO,C,350.7
O=C(O)CCC(=O)C[O-],O,356.8

### C=Cc1cncc(C(=O)Cc2ccccc2)c1

ion formed,atom,deprotonation enthalpy (kcal/mol)
C=Cc1cncc(C(=O)[CH-]c2ccccc2)c1,C,339.9